# Bond strengths (calculated, gas phase, 298.15 K, some bonds left out, from a machine-learned potential, ±1.9 kJ/mol)

## C=CCC(=NO)C(N)=O

bond	radicals formed	bond dissociation enthalpy (kJ/mol)
N-O	C=CCC(=[N])C(N)=O + [OH]	262
O-H	C=CCC(=N[O])C(N)=O + [H]	353
C-H	C=C[CH]C(=NO)C(N)=O + [H]	357
C-C	[CH2]C=C + NC(=O)[C]=NO	363
C-C	[CH]=C + [CH2]C(=NO)C(N)=O	365
C-C	C=CC[C]=NO + N[C]=O	397
C-N	C=CCC([C]=O)=NO + [NH2]	430
C-H	C=[C]CC(=NO)C(N)=O + [H]	455
C-H	[CH]=CCC(=NO)C(N)=O + [H]	467
N-H	C=CCC(=NO)C([NH])=O + [H]	483

## C=Cc1nnco1

bond	radicals formed	bond dissociation enthalpy (kJ/mol)
C-H	[CH]=Cc1nnco1 + [H]	472
C-H	C=Cc1nn[c]o1 + [H]	506
C-C	[CH]=C + [c]1nnco1	535